Calculated reaction thermochemistry (isolated molecules, 298.15 K, ±0.6 kcal/mol)

| reaction | ΔH (kcal/mol) |
| --- | --- |
| CSC1CCCC(O)N1 + ClCl → CSC1(Cl)CCCC(O)N1 + Cl | -32.4 |
| CSC1CCCC(O)N1 + ClCl → CSC1NC(O)CCC1Cl + Cl | -28.4 |
| CSC1CCCC(O)N1 + OO → CS(=O)C1CCCC(O)N1 + O | -51.3 |
| CSC1CCCC(O)N1 → CSC1CCC=CN1 + O | 12.0 |
| CSC1CCCC(O)N1 → CSC1CCCC(=O)N1 + [H][H] | 3.7 |
| O=C(NBr)NCCl + O → NCCl + O=C(O)NBr | 3.6 |
| O=C(NBr)NCCl + O → O=C(NBr)NCO + Cl | 0.8 |
| O=C(NBr)NCCl + O → NBr + O=C(O)NCCl | -1.7 |
| O=C(NBr)NCCl + ClCl → O=C(NBr)NC(Cl)Cl + Cl | -25.2 |
| N#CC1CC(B(O)O)N1 + O → NC(=O)C1CC(B(O)O)N1 | -21.0 |
| N#CC1CC(B(O)O)N1 + ClCl → N#CC1CC(Cl)(B(O)O)N1 + Cl | -31.0 |
| N#CC1CC(B(O)O)N1 + C → C#N + CC1CC(B(O)O)N1 | 8.9 |
| N#CC1CC(B(O)O)N1 + ClCl → N#CC1NC(B(O)O)C1Cl + Cl | -26.1 |
| CC(=O)C1CCCO1 + [H][H] → CC(O)C1CCCO1 | -17.1 |
| CC(=O)C1CCCO1 + ClCl → CC(=O)C1OCCC1Cl + Cl | -29.7 |
| CC(=O)C1CCCO1 + NO → CC(=NO)C1CCCO1 + O | -11.4 |
| CC(=O)C1CCCO1 + CO → COC(C)(O)C1CCCO1 | -11.8 |
| CC(=O)C1CCCO1 + ClCl → CC(=O)C1(Cl)CCCO1 + Cl | -34.6 |
| CC(=O)C1CCCO1 + CN → CN=C(C)C1CCCO1 + O | -0.9 |
| CC(=O)C1CCCO1 + O → CC(O)(O)C1CCCO1 | -8.4 |
| CC(=O)C1CCCO1 + C#N → CC(O)(C#N)C1CCCO1 | -14.7 |
| NS(=O)(=O)C1CCOC1 + ClCl → NS(=O)(=O)C1COC(Cl)C1 + Cl | -34.1 |
| NS(=O)(=O)C1CCOC1 + ClCl → NS(=O)(=O)C1(Cl)CCOC1 + Cl | -25.8 |
| Nc1nc(Br)c[nH]1 + Cl → Nc1nc(Cl)c[nH]1 + Br | 0.9 |
| Nc1nc(Br)c[nH]1 + ClCl → Nc1nc(Br)c(Cl)[nH]1 + Cl | -25.4 |
| Nc1nc(Br)c[nH]1 + O[N+](=O)[O-] → Nc1nc(Br)c([N+](=O)[O-])[nH]1 + O | -27.7 |